Electron affinities of radicals (computed, gas phase, 298.15 K, ±0.02 eV)

radical	anion	electron affinity (eV)
[O]CCCOC(=S)CF	[O-]CCCOC(=S)CF	2.246
O=C(O)[CH]OC(=S)CS	O=C(O)[CH-]OC(=S)CS	2.428
[O]CCOC(=S)CBr	[O-]CCOC(=S)CBr	2.680
[O]CC(=S)OCBr	[O-]CC(=S)OCBr	2.813
CS(=O)[CH]C(=S)OCN	CS(=O)[CH-]C(=S)OCN	2.928
CSCOC(=S)[CH]C#N	CSCOC(=S)[CH-]C#N	3.173
O=C(O)COC(=S)C[S]	O=C(O)COC(=S)C[S-]	3.256
N#C[CH]C(=S)OCCl	N#C[CH-]C(=S)OCCl	3.347
[O]C(=O)COC(=S)CS	O=C([O-])COC(=S)CS	4.248